Reaction enthalpies from bond strengths, calculated (gas phase, 298.15 K, bond dissociation enthalpies in kJ/mol, ±3 kJ/mol):

CCc1cccc(C=CCS(C)(=O)=O)c1 + OO → CS(=O)(=O)CC=Cc1cccc(CO)c1 + CO: ΔH -189.7 kJ/mol
  broken: C-C in CCc1cccc(C=CCS(C)(=O)=O)c1 325.2, O-O in OO 209.5
  formed: C-O in CS(=O)(=O)CC=Cc1cccc(CO)c1 340.3, C-O in CO 384.1